## Effects of one substituent, calculated (gas phase, 298.15 K, machine-learned potential, ±0.019 eV)

### Bond dissociation enthalpy

| substituent | molecule | product | bond dissociation enthalpy (eV) |
| --- | --- | --- | --- |
| hydroxy | CC#CCO | [CH2]C#CCO + [H] | 3.953 |
| trifluoromethyl | CC#CCC(F)(F)F | [CH2]C#CCC(F)(F)F + [H] | 3.976 |
| nitro | CC#CC[N+](=O)[O-] | [CH2]C#CC[N+](=O)[O-] + [H] | 3.987 |
| bromo | CC#CCBr | [CH2]C#CCBr + [H] | 3.937 |
| methoxy | CC#CCOC | [CH2]C#CCOC + [H] | 3.952 |
| ethyl | CC#CCCC | [CH2]C#CCCC + [H] | 3.932 |
| vinyl | C=CCC#CC | [CH2]C#CCC=C + [H] | 3.943 |
| dimethylamino | CC#CCN(C)C | [CH2]C#CCN(C)C + [H] | 3.942 |
| H | CC#CC | [CH2]C#CC + [H] | 3.938 |
| aminomethyl | CC#CCCN | [CH2]C#CCCN + [H] | 3.938 |
| ethynyl | C#CCC#CC | C#CCC#C[CH2] + [H] | 3.957 |
| amino | CC#CCN | [CH2]C#CCN + [H] | 3.940 |

### Deprotonation enthalpy

| substituent | molecule | product | deprotonation enthalpy (eV) |
| --- | --- | --- | --- |
| hydroxymethyl | COC(=O)C(N)CO | COC(=O)[C-](N)CO | 15.901 |
| methyl | COC(=O)C(C)N | COC(=O)[C-](C)N | 16.200 |
| ethynyl | C#CC(N)C(=O)OC | C#C[C-](N)C(=O)OC | 15.337 |
| cyclopropyl | COC(=O)C(N)C1CC1 | COC(=O)[C-](N)C1CC1 | 16.065 |
| methylthio | COC(=O)C(N)SC | COC(=O)[C-](N)SC | 15.758 |
| chloro | COC(=O)C(N)Cl | COC(=O)[C-](N)Cl | 15.972 |
| formyl | COC(=O)C(N)C=O | COC(=O)[C-](N)C=O | 14.692 |
| ethyl | CCC(N)C(=O)OC | CC[C-](N)C(=O)OC | 16.147 |
| benzyl | COC(=O)C(N)Cc1ccccc1 | COC(=O)[C-](N)Cc1ccccc1 | 15.960 |
| methylsulfonyl | COC(=O)C(N)S(C)(=O)=O | COC(=O)[C-](N)S(C)(=O)=O | 15.094 |
| bromo | COC(=O)C(N)Br | COC(=O)[C-](N)Br | 15.956 |
| isopropyl | COC(=O)C(N)C(C)C | COC(=O)[C-](N)C(C)C | 16.144 |